Computed enthalpies of isomers of C6H7NO3 (isolated molecules, 298.15 K, ±0.2 kcal/mol):

isomer: relative enthalpy (kcal/mol)
- C#CC/C=N\OC(=O)CO: 0.0
- C#CC/C=N/OC(=O)CO: 0.3